Bond dissociation enthalpy by substituent (calculated, isolated molecules, 298.15 K, from a machine-learned potential, ±0.02 eV):

substituent: molecule, product, bond dissociation enthalpy (eV)
acetoxy: CC(=O)OCC(=O)COS(C)(=O)=O, CC(=O)O[CH]C(=O)COS(C)(=O)=O + [H], 3.978
methoxycarbonyl: COC(=O)CC(=O)COS(C)(=O)=O, COC(=O)[CH]C(=O)COS(C)(=O)=O + [H], 4.057
H: CC(=O)COS(C)(=O)=O, [CH2]C(=O)COS(C)(=O)=O + [H], 4.201
tert-butyl: CC(C)(C)CC(=O)COS(C)(=O)=O, CC(C)(C)[CH]C(=O)COS(C)(=O)=O + [H], 4.045
benzyl: CS(=O)(=O)OCC(=O)CCc1ccccc1, CS(=O)(=O)OCC(=O)[CH]Cc1ccccc1 + [H], 4.012

phenyl: FC(F)(F)c1ccncc1-c1ccccc1, FC(F)(F)c1c[c]ncc1-c1ccccc1 + [H], 4.687
isopropyl: CC(C)c1cnccc1C(F)(F)F, CC(C)c1cn[c]cc1C(F)(F)F + [H], 4.697
acetyl: CC(=O)c1cnccc1C(F)(F)F, CC(=O)c1cn[c]cc1C(F)(F)F + [H], 4.697
methylthio: CSc1cnccc1C(F)(F)F, CSc1cn[c]cc1C(F)(F)F + [H], 4.692
methyl: Cc1cnccc1C(F)(F)F, Cc1cn[c]cc1C(F)(F)F + [H], 4.692

carboxymethyl: NCCCCC(=O)O, [NH2] + [CH2]CCCC(=O)O, 3.713
hydroxymethyl: NCCCCO, [NH2] + [CH2]CCCO, 3.848
isopropyl: CC(C)CCCN, [CH2]CCC(C)C + [NH2], 3.701
4-fluorophenyl: NCCCc1ccc(F)cc1, [NH2] + [CH2]CCc1ccc(F)cc1, 3.740
propynyl: CC#CCCCN, [CH2]CCC#CC + [NH2], 3.718